# Deprotonation enthalpies, calculated (isolated molecules, 298.15 K, ±1.9 kJ/mol)

## OC(CS)CC1CC1

ion formed: atom | deprotonation enthalpy (kJ/mol)
OC(C[S-])CC1CC1: S | 1435

## C=CCNCCO

C=CCNCC[O-]: O | 1557
C=CC[N-]CCO: N | 1576

## CC(=O)Nc1cccc(OCO)c1

CC(=O)[N-]c1cccc(OCO)c1: N | 1434
[CH2-]C(=O)Nc1cccc(OCO)c1: C | 1508